## Vibrations of CS[C@@H]1NC[C@@H](NN)[C@@H]1C(F)(F)F, C6H12F3N3S (calculated, isolated molecules, harmonic)

Vibrational wavenumbers, cm⁻¹: 38, 52, 77, 101, 128, 150, 171, 188, 207, 241, 266, 280, 332, 345, 386, 449, 515, 529, 596, 632, 647, 716, 746, 747, 822, 858, 891, 905, 970, 973, 984, 998, 1029, 1071, 1090, 1136, 1146, 1157, 1173, 1202, 1232, 1253, 1276, 1293, 1313, 1322, 1331, 1359, 1382, 1401, 1426, 1444, 1478, 1492, 1510, 1513, 1671, 3009, 3035, 3038, 3074, 3084, 3121, 3131, 3145, 3454, 3479, 3559, 3583
Zero-point energy: 124.9 kcal/mol
Entropy at 298.15 K (vibrations below 60 cm^-1 counted as 60): 488.2 J/(mol K)
Rotational constants (GHz): 0.851, 0.616, 0.414